## Calculated bond lengths and angles of C/[N+]([O-])=C/c1ccc(C#N)cc1 (isolated molecules, atoms numbered as in the SMILES, hydrogens last)

bond,length (Å)
C1-N2,1.469
N2-O3,1.269
N2=C4,1.314
C4-C5,1.446
C5:C6,1.405
C6:C7,1.381
C7:C8,1.398
C8-C9,1.434
C9#N10,1.158
C8:C11,1.395
C11:C12,1.387
C12:C5,1.404

angle,value (degrees)
C1-N2-O3,114.6
C1-N2-C4,119.6
O3-N2-C4,125.8
N2-C4-C5,126.0
C4-C5-C6,116.5
C4-C5-C12,124.6
C6-C5-C12,118.9
C5-C6-C7,121.2
C6-C7-C8,119.5
C7-C8-C9,119.8
C7-C8-C11,120.0
C9-C8-C11,120.2
C8-C9-N10,179.6
C8-C11-C12,120.5